Conformers, calculated (isolated molecules, atoms numbered as in the SMILES, hydrogens last, ±0.4 kJ/mol):

**O=C(O)[C@@H]1COCO1**

conformer,shape,relative energy (kJ/mol)
1,O1-C2-O3-H9 179°; O1-C2-C4-C5 -63°; hydrogen bond O3-H···O8 1.93 Å,0.00
2,O1-C2-O3-H9 -179°; O1-C2-C4-C5 -62°; hydrogen bond O3-H···O8 1.96 Å,2.70
3,O1-C2-O3-H9 -1°; O1-C2-C4-C5 93°,5.11
4,O1-C2-O3-H9 -1°; O1-C2-C4-C5 101°,6.52
5,O1-C2-O3-H9 0°; O1-C2-C4-C5 -74°,7.10

**CC(=O)OC/C=C/F**

conformer,shape,relative energy (kJ/mol)
1,C1-C2-O4-C5 176°; C2-O4-C5-C6 -84°; O4-C5-C6-C7 107°,0.00
2,C1-C2-O4-C5 -179°; C2-O4-C5-C6 77°; O4-C5-C6-C7 110°,1.04
3,C1-C2-O4-C5 -180°; C2-O4-C5-C6 179°; O4-C5-C6-C7 118°,2.40
4,C1-C2-O4-C5 10°; C2-O4-C5-C6 84°; O4-C5-C6-C7 4°,33.87
5,C1-C2-O4-C5 0°; C2-O4-C5-C6 180°; O4-C5-C6-C7 0°,34.55

**CCO[C@@H]1C[C@@H](C(=O)C[C@]2(S)NCC[C@@H]2S(N)(=O)=O)CCCS1**

conformer,shape,relative energy (kJ/mol)
1,C1-C2-O3-C4 180°; C2-O3-C4-C5 -163°; C5-C6-C7-O8 -23°; C6-C7-C9-C10 176°; C7-C9-C10-S11 69°; hydrogen bond N12-H···O8 2.24 Å,0.00
2,C1-C2-O3-C4 180°; C2-O3-C4-C5 -161°; C5-C6-C7-O8 32°; C6-C7-C9-C10 -164°; C7-C9-C10-S11 64°; hydrogen bond N12-H···O8 2.23 Å,1.50
3,C1-C2-O3-C4 179°; C2-O3-C4-C5 73°; C5-C6-C7-O8 116°; C6-C7-C9-C10 -167°; C7-C9-C10-S11 -65°,18.78
4,C1-C2-O3-C4 73°; C2-O3-C4-C5 -168°; C5-C6-C7-O8 134°; C6-C7-C9-C10 -170°; C7-C9-C10-S11 66°; hydrogen bond N12-H···O8 2.23 Å,19.93
5,C1-C2-O3-C4 79°; C2-O3-C4-C5 -160°; C5-C6-C7-O8 122°; C6-C7-C9-C10 -156°; C7-C9-C10-S11 61°; hydrogen bond N12-H···O8 2.12 Å,20.09

**CCO[C@@H]1C[C@H](C(=O)C[C@@]2(S)NCC[C@@H]2S(N)(=O)=O)CCCS1**

conformer,shape,relative energy (kJ/mol)
1,C1-C2-O3-C4 74°; C2-O3-C4-C5 -166°; C5-C6-C7-O8 -104°; C6-C7-C9-C10 116°; C7-C9-C10-S11 -57°; hydrogen bond N12-H···O8 2.13 Å,0.00
2,C1-C2-O3-C4 178°; C2-O3-C4-C5 -163°; C5-C6-C7-O8 -14°; C6-C7-C9-C10 146°; C7-C9-C10-S11 -63°; hydrogen bond N12-H···O8 2.13 Å,0.29
3,C1-C2-O3-C4 -174°; C2-O3-C4-C5 -83°; C5-C6-C7-O8 -34°; C6-C7-C9-C10 161°; C7-C9-C10-S11 -63°; hydrogen bond N12-H···O8 2.27 Å,8.13
4,C1-C2-O3-C4 176°; C2-O3-C4-C5 -170°; C5-C6-C7-O8 -17°; C6-C7-C9-C10 -134°; C7-C9-C10-S11 176°; hydrogen bond N12-H···O8 2.11 Å,8.69
5,C1-C2-O3-C4 -73°; C2-O3-C4-C5 -144°; C5-C6-C7-O8 -33°; C6-C7-C9-C10 156°; C7-C9-C10-S11 -57°; hydrogen bond N12-H···O8 2.23 Å,12.09

**NC(=O)C[C@@H](N)c1ccccc1**

conformer,shape,relative energy (kJ/mol)
1,H13-N1-C2-O3 -4°; N1-C2-C4-C5 -172°; C2-C4-C5-N6 63°; C4-C5-N6-H18 -68°; C4-C5-C7-C8 98°; hydrogen bond N6-H···O3 2.29 Å,0.00
2,H13-N1-C2-O3 175°; N1-C2-C4-C5 -32°; C2-C4-C5-N6 69°; C4-C5-N6-H18 65°; C4-C5-C7-C8 120°; hydrogen bond N1-H···N6 2.05 Å,1.04
3,H13-N1-C2-O3 11°; N1-C2-C4-C5 53°; C2-C4-C5-N6 -70°; C4-C5-N6-H18 177°; C4-C5-C7-C8 76°; hydrogen bond N1-H···N6 2.10 Å,3.14
4,H13-N1-C2-O3 11°; N1-C2-C4-C5 111°; C2-C4-C5-N6 177°; C4-C5-N6-H18 -180°; C4-C5-C7-C8 99°,3.21

**COC(=N)CC(C)(C)C**

conformer,shape,relative energy (kJ/mol)
1,C1-O2-C3-N4 -1°; O2-C3-C5-C6 -92°; C3-C5-C6-C7 177°,0.00
2,C1-O2-C3-N4 2°; O2-C3-C5-C6 91°; C3-C5-C6-C7 -174°,10.80
3,C1-O2-C3-N4 179°; O2-C3-C5-C6 179°; C3-C5-C6-C7 -61°,29.07